**Calculated enthalpies of isomers (isolated molecules, 298.15 K)**

C9H12N2O2 (±0.02 eV):

isomer: relative enthalpy (eV)
- Cc1cc(CN)cc(C(=O)O)c1N: 0.000
- O=C(CCCO)Nc1ccccn1: 0.618
- CC(C)(C)c1cncnc1C(=O)O: 0.668
- CC(C)COC(=O)c1ccncn1: 0.983
- CCNN(C(=O)O)c1ccccc1: 1.294
- CC(=O)CCCOc1cnccn1: 1.516
- C#C[C@]1(C(C)=O)CNC[C@@H]1C(N)=O: 2.416
- C=Cc1n[nH]c2c1[C@H](OCO)CC2: 2.572

C9H20O2Si (±0.01 eV):

- C=C(C)[C@H](O)[C@@H](O)C[Si](C)(C)C: 0.000
- C=C(C)[C@H](O)[C@H](O)C[Si](C)(C)C: 0.045

C15H22N4O4S (±0.015 eV):

- O=S(=O)(Nc1ccnc2c1CCOCC2)[C@H]1CCO[C@@H]2NCN[C@@H]21: 0.000
- O=S(=O)(Nc1ccnc2c1CCOCC2)[C@H]1CCO[C@H]2NCN[C@@H]12: 0.075
- O=S(=O)(Nc1ccnc2c1CCOCC2)[C@H]1CCO[C@H]2NCN[C@H]12: 0.286
- O=S(=O)(Nc1ccnc2c1CCOCC2)[C@H]1CCO[C@@H]2NCN[C@H]21: 0.421

C13H24N2S (±0.011 eV):

- C1CC[C@]23CCNCC[C@@H]2CSC[C@@H]3NC1: 0.000
- C1CC[C@]23CCNCC[C@H]2CSC[C@@H]3NC1: 0.042
- C1CC[C@]23CCNCC[C@H]2CSC[C@H]3NC1: 0.050
- C1CC[C@]23CCNCC[C@@H]2CSC[C@H]3NC1: 0.167

C8H12O2 (±0.009 eV):

- O=C(/C=C\O)CC1CCC1: 0.000
- O=C(/C=C/O)CC1CCC1: 0.360

C16H26F4N2OS (±0.015 eV):

- OCC[C@]12CCC[C@]13NCSC[C@]3(C(F)F)CNCC[C@@H]2C(F)F: 0.000
- OCC[C@]12CCC[C@]13NCSC[C@@]3(C(F)F)CNCC[C@H]2C(F)F: 0.044
- OCC[C@]12CCC[C@]13NCSC[C@]3(C(F)F)CNCC[C@H]2C(F)F: 0.447
- OCC[C@]12CCC[C@@]13NCSC[C@]3(C(F)F)CNCC[C@H]2C(F)F: 0.983